Vibrations (calculated, gas phase, harmonic):

CC(=O)ON1CC[C@H](S(C)(=O)=O)CC1=O, C8H13NO5S:

Harmonic vibrations (cm^-1): 37, 45, 65, 85, 108, 122, 132, 147, 190, 207, 224, 278, 297, 335, 350, 369, 373, 424, 475, 506, 517, 545, 598, 603, 641, 682, 758, 778, 800, 872, 897, 921, 967, 971, 984, 1020, 1023, 1067, 1086, 1114, 1138, 1178, 1184, 1222, 1228, 1231, 1265, 1299, 1317, 1346, 1354, 1366, 1376, 1394, 1406, 1450, 1461, 1465, 1478, 1480, 1485, 1502, 1533, 1763, 1843, 3044, 3053, 3062, 3064, 3067, 3070, 3109, 3128, 3131, 3149, 3168, 3179, 3185
Zero-point energy: 138.4 kcal/mol
Entropy at 298.15 K (vibrations below 60 cm^-1 counted as 60): 522.4 J/(mol K)
Rotational constants (GHz): 1.413, 0.274, 0.263

CC(C)(C)[C@H]1CCN(C(=O)O)C(=O)C1, C10H17NO3:

Harmonic vibrations (cm^-1): 44, 46, 91, 116, 148, 187, 228, 243, 249, 266, 282, 296, 325, 354, 382, 425, 442, 467, 486, 505, 541, 619, 626, 650, 761, 774, 793, 848, 916, 924, 943, 948, 951, 960, 976, 1019, 1028, 1052, 1071, 1122, 1151, 1190, 1204, 1222, 1242, 1258, 1282, 1291, 1295, 1327, 1345, 1364, 1389, 1405, 1406, 1410, 1434, 1452, 1471, 1489, 1491, 1493, 1501, 1516, 1518, 1526, 1527, 1539, 1691, 1848, 2992, 3027, 3030, 3034, 3041, 3050, 3057, 3101, 3104, 3105, 3107, 3112, 3114, 3118, 3124, 3140, 3194
Zero-point energy: 168.4 kcal/mol
Entropy at 298.15 K (vibrations below 60 cm^-1 counted as 60): 485.0 J/(mol K)
Rotational constants (GHz): 1.526, 0.378, 0.329

CC(C)(C)[C@H]1CCN(Cc2ccccc2)C(=O)C1, C16H23NO:

Harmonic vibrations (cm^-1): 21, 28, 37, 60, 79, 110, 156, 192, 217, 228, 242, 256, 268, 287, 308, 319, 350, 379, 389, 411, 429, 450, 476, 489, 523, 541, 596, 626, 628, 654, 712, 735, 773, 786, 830, 852, 865, 909, 926, 942, 948, 951, 959, 965, 992, 993, 1009, 1017, 1026, 1035, 1050, 1053, 1093, 1108, 1132, 1148, 1173, 1198, 1202, 1206, 1222, 1236, 1249, 1278, 1285, 1290, 1301, 1325, 1336, 1347, 1359, 1383, 1385, 1393, 1403, 1404, 1406, 1432, 1465, 1476, 1487, 1488, 1490, 1493, 1500, 1503, 1514, 1517, 1526, 1532, 1539, 1634, 1654, 1706, 2985, 2997, 3025, 3028, 3032, 3038, 3041, 3048, 3058, 3097, 3098, 3101, 3105, 3110, 3113, 3114, 3120, 3127, 3167, 3176, 3186, 3195, 3206
Zero-point energy: 227.4 kcal/mol
Entropy at 298.15 K (vibrations below 60 cm^-1 counted as 60): 556.2 J/(mol K)
Rotational constants (GHz): 0.932, 0.199, 0.190

CC(C)(C)[C@H]1CCN(Cl)C(=O)C1, C9H16ClNO:

Harmonic vibrations (cm^-1): 38, 58, 88, 162, 187, 221, 232, 247, 264, 269, 281, 325, 327, 378, 398, 442, 464, 492, 528, 611, 640, 669, 777, 845, 907, 926, 946, 951, 957, 962, 1005, 1024, 1045, 1054, 1108, 1143, 1183, 1191, 1217, 1239, 1274, 1284, 1289, 1321, 1330, 1343, 1383, 1404, 1405, 1406, 1430, 1433, 1472, 1489, 1491, 1492, 1500, 1515, 1518, 1528, 1530, 1758, 2987, 3017, 3028, 3030, 3035, 3047, 3051, 3101, 3102, 3104, 3105, 3108, 3114, 3116, 3118, 3138
Zero-point energy: 152.4 kcal/mol
Entropy at 298.15 K (vibrations below 60 cm^-1 counted as 60): 466.2 J/(mol K)
Rotational constants (GHz): 1.769, 0.435, 0.384

CC(C)(C)[C@H]1CCN(S(C)(=O)=O)C(=O)C1, C10H19NO3S:

Harmonic vibrations (cm^-1): 35, 40, 67, 104, 136, 154, 193, 214, 220, 222, 240, 266, 287, 295, 320, 322, 334, 371, 384, 403, 436, 458, 484, 519, 523, 551, 612, 628, 666, 773, 792, 843, 898, 921, 947, 952, 958, 966, 985, 993, 1014, 1025, 1049, 1057, 1115, 1148, 1177, 1195, 1208, 1219, 1245, 1280, 1287, 1290, 1319, 1331, 1346, 1353, 1387, 1404, 1405, 1406, 1410, 1432, 1434, 1455, 1466, 1477, 1488, 1490, 1493, 1500, 1515, 1518, 1527, 1530, 1746, 2993, 3027, 3030, 3034, 3038, 3046, 3051, 3069, 3101, 3101, 3104, 3107, 3111, 3113, 3116, 3126, 3134, 3171, 3202
Zero-point energy: 182.9 kcal/mol
Entropy at 298.15 K (vibrations below 60 cm^-1 counted as 60): 527.1 J/(mol K)
Rotational constants (GHz): 1.274, 0.287, 0.264

CC(C)(C)[C@H]1CCN(S)C(=O)C1, C9H17NOS:

Harmonic vibrations (cm^-1): 50, 56, 94, 156, 179, 211, 230, 237, 246, 266, 277, 287, 323, 333, 378, 398, 440, 468, 503, 526, 613, 638, 675, 775, 846, 889, 916, 932, 947, 952, 958, 965, 1015, 1024, 1049, 1060, 1114, 1147, 1197, 1215, 1223, 1249, 1278, 1288, 1289, 1324, 1344, 1364, 1384, 1404, 1405, 1406, 1433, 1458, 1477, 1488, 1491, 1493, 1500, 1515, 1518, 1527, 1532, 1688, 2640, 2987, 3015, 3026, 3029, 3034, 3044, 3048, 3074, 3099, 3101, 3103, 3106, 3112, 3114, 3115, 3127
Zero-point energy: 157.9 kcal/mol
Entropy at 298.15 K (vibrations below 60 cm^-1 counted as 60): 474.0 J/(mol K)
Rotational constants (GHz): 1.767, 0.440, 0.387